# Conformers (computed, isolated molecules, atoms numbered as in the SMILES, hydrogens last, ±0.1 kcal/mol)

## CC(=O)OCC(=O)O/N=C\[S@](C)=O

conformer: shape | energy above the lowest (kcal/mol)
1: C1-C2-O4-C5 -177°; C2-O4-C5-C6 81°; O4-C5-C6-O7 168°; C5-C6-O8-N9 175°; C6-O8-N9-C10 163° | 0.00
2: C1-C2-O4-C5 177°; C2-O4-C5-C6 -64°; O4-C5-C6-O7 -31°; C5-C6-O8-N9 172°; C6-O8-N9-C10 148° | 0.04
3: C1-C2-O4-C5 -175°; C2-O4-C5-C6 75°; O4-C5-C6-O7 2°; C5-C6-O8-N9 0°; C6-O8-N9-C10 179° | 0.34
4: C1-C2-O4-C5 175°; C2-O4-C5-C6 -75°; O4-C5-C6-O7 -2°; C5-C6-O8-N9 5°; C6-O8-N9-C10 -175° | 0.62

## CCCN(C=O)Cc1ccncc1

1: C1-C2-C3-N4 63°; C2-C3-N4-C5 -106°; C3-N4-C5-O6 177°; C3-N4-C7-C8 -86°; N4-C7-C8-C9 -56° | 0.00
2: C1-C2-C3-N4 -62°; C2-C3-N4-C5 111°; C3-N4-C5-O6 175°; C3-N4-C7-C8 -76°; N4-C7-C8-C9 -70° | 0.29
3: C1-C2-C3-N4 179°; C2-C3-N4-C5 -106°; C3-N4-C5-O6 177°; C3-N4-C7-C8 -84°; N4-C7-C8-C9 -51° | 0.66
4: C1-C2-C3-N4 -60°; C2-C3-N4-C5 106°; C3-N4-C5-O6 1°; C3-N4-C7-C8 -66°; N4-C7-C8-C9 -38° | 0.81
5: C1-C2-C3-N4 -179°; C2-C3-N4-C5 -91°; C3-N4-C5-O6 -1°; C3-N4-C7-C8 67°; N4-C7-C8-C9 47° | 0.96

## CO[C@](O)(CC(C)(C)C)P(C)C

1: C1-O2-C3-O4 -51°; O2-C3-O4-H16 83°; O2-C3-C5-C6 47°; C3-C5-C6-C7 45°; O2-C3-P10-C11 56° | 0.00
2: C1-O2-C3-O4 -175°; O2-C3-O4-H16 44°; O2-C3-C5-C6 60°; C3-C5-C6-C7 67°; O2-C3-P10-C11 -164° | 1.07
3: C1-O2-C3-O4 -64°; O2-C3-O4-H16 -66°; O2-C3-C5-C6 -50°; C3-C5-C6-C7 78°; O2-C3-P10-C11 -93° | 1.27
4: C1-O2-C3-O4 59°; O2-C3-O4-H16 63°; O2-C3-C5-C6 120°; C3-C5-C6-C7 -178°; O2-C3-P10-C11 65° | 1.44
5: C1-O2-C3-O4 -168°; O2-C3-O4-H16 46°; O2-C3-C5-C6 68°; C3-C5-C6-C7 -167°; O2-C3-P10-C11 -165° | 2.37

## N[C@H](Br)C(=O)OCCl

1: H9-N1-C2-Br3 -57°; N1-C2-C4-O5 27°; C2-C4-O6-C7 -178°; C4-O6-C7-Cl8 -86° | 0.00
2: H9-N1-C2-Br3 70°; N1-C2-C4-O5 26°; C2-C4-O6-C7 -174°; C4-O6-C7-Cl8 82° | 0.14
3: H9-N1-C2-Br3 70°; N1-C2-C4-O5 29°; C2-C4-O6-C7 -176°; C4-O6-C7-Cl8 -178° | 1.58
4: H9-N1-C2-Br3 -62°; N1-C2-C4-O5 -141°; C2-C4-O6-C7 178°; C4-O6-C7-Cl8 178° | 2.44

## CSCC(=O)OCCC(C)=O

1: C1-S2-C3-C4 -86°; S2-C3-C4-O5 -105°; C3-C4-O6-C7 -170°; C4-O6-C7-C8 73°; O6-C7-C8-C9 61° | 0.00
2: C1-S2-C3-C4 71°; S2-C3-C4-O5 -86°; C3-C4-O6-C7 -174°; C4-O6-C7-C8 78°; O6-C7-C8-C9 174° | 0.76
3: C1-S2-C3-C4 69°; S2-C3-C4-O5 -87°; C3-C4-O6-C7 -175°; C4-O6-C7-C8 -81°; O6-C7-C8-C9 -176° | 1.20
4: C1-S2-C3-C4 71°; S2-C3-C4-O5 -85°; C3-C4-O6-C7 -175°; C4-O6-C7-C8 -81°; O6-C7-C8-C9 -69° | 1.46
5: C1-S2-C3-C4 -70°; S2-C3-C4-O5 86°; C3-C4-O6-C7 175°; C4-O6-C7-C8 180°; O6-C7-C8-C9 180° | 1.61

## OCC[C@]12C[C@]3(B(O)O)SCC[C@H]3[C@H](O/C=N\O)[C@H]1N[C@@H](Cl)O2

1: H24-O1-C2-C3 51°; O1-C2-C3-C4 -69°; C2-C3-C4-C5 -60°; C5-C6-B7-O8 148°; C6-B7-O8-H31 -178°; hydrogen bond O1-H···O23 2.04 Å; hydrogen bond N20-H···O18 2.20 Å | 0.00
2: H24-O1-C2-C3 -177°; O1-C2-C3-C4 80°; C2-C3-C4-C5 -60°; C5-C6-B7-O8 -35°; C6-B7-O8-H31 -177° | 2.82
3: H24-O1-C2-C3 174°; O1-C2-C3-C4 165°; C2-C3-C4-C5 57°; C5-C6-B7-O8 146°; C6-B7-O8-H31 -179° | 5.17